Computed isomers (gas phase, 298.15 K, machine-learned potential, ±0.2 kcal/mol)

**C8H14S**

isomer,relative enthalpy (kcal/mol)
S[C@@H]1CC[C@H]2CCC[C@H]21,0.0
S[C@@H]1CC[C@@H]2CCC[C@@H]21,1.0
S[C@@H]1CC[C@@H]2CCC[C@H]21,8.8
S[C@@H]1CC[C@H]2CCC[C@@H]21,9.1

**C4H9Cl**

isomer,relative enthalpy (kcal/mol)
CC(C)(C)Cl,0.0
CC[C@@H](C)Cl,3.4
CC(C)CCl,4.9
CCCCCl,6.8